Relaxed molecules: computed positions (bohr); atoms in no particular order

atom x y z
H1 -0.208 1.772 1.838
H2 3.809 -0.429 -4.849
N3 -2.357 -1.031 5.092
H4 1.486 -2.516 -3.701
C5 -3.331 -2.022 2.701
H6 -1.944 -2.876 -1.021
Cl7 -2.895 2.332 -1.605
H8 0.582 0.349 -5.158
H9 -1.191 -2.304 5.913
C10 -1.277 -1.946 0.691
H11 4.860 3.587 -2.559
H12 -4.055 -3.954 2.849
H13 1.706 4.597 -2.957
C14 1.974 -0.528 -3.919
C15 2.077 0.842 -1.390
H16 -3.782 -0.715 6.323
H17 -4.897 -0.826 2.107
H18 3.063 4.537 0.088
C19 2.979 3.555 -1.719
H20 0.364 -3.010 1.369
H21 3.438 -0.139 -0.174
C22 -0.399 0.717 0.083

Bonds of each atom but hydrogen, with their lengths:
N3: C5 2.765, H9 1.912, H16 1.909
C5: N3 2.765, C10 2.875, H12 2.069, H17 2.058
Cl7: C22 3.419
C10: C5 2.875, H6 2.059, H20 2.070, C22 2.869
C14: H2 2.060, H4 2.059, H8 2.060, C15 2.878
C15: C14 2.878, C19 2.878, H21 2.072, C22 2.884
C19: H11 2.060, H13 2.059, C15 2.878, H18 2.058
C22: H1 2.057, Cl7 3.419, C10 2.869, C15 2.884

SMILES: CC(C)[C@@H](Cl)CCN

Atoms in the order of the SMILES: C14, C15, C19, C22, Cl7, C10, C5, N3

atom x y z
C1 4.857 0.537 -4.089
S2 2.313 0.615 -6.353
H3 1.299 -1.589 -5.633
H4 6.088 2.128 -4.531
H5 5.928 -1.204 -4.293
S6 3.995 0.968 -0.800
H7 0.404 1.858 3.635
C8 -1.523 -0.719 -0.523
H9 -1.135 3.800 1.381
N10 -2.709 0.202 1.708
S11 1.725 -2.066 -0.153
H12 -4.339 -0.966 5.088
H13 -1.335 0.776 -1.920
C14 -1.435 2.360 2.818
H15 -1.451 -2.516 4.388
H16 -4.243 -3.294 2.695
C17 -3.197 -1.752 3.568
H18 -2.618 3.140 4.308
H19 -2.624 -2.278 -1.296

Bonds of each atom but hydrogen, with their lengths:
C1: S2 3.406, H4 2.060, H5 2.054, S6 3.427
S2: C1 3.406, H3 2.531
S6: C1 3.427, S11 3.844
C8: N10 2.689, S11 3.536, H13 2.055, H19 2.059
N10: C8 2.689, C14 2.741, C17 2.742
S11: S6 3.844, C8 3.536
C14: H7 2.074, H9 2.056, N10 2.741, H18 2.056
C17: N10 2.742, H12 2.057, H15 2.075, H16 2.058

SMILES: CN(C)CSSCS

Atoms in the order of the SMILES: C17, N10, C14, C8, S11, S6, C1, S2

atom x y z
C1 -1.279 -5.694 -0.239
H2 -1.666 10.013 2.918
H3 -3.334 4.148 2.997
C4 0.953 -7.040 -0.568
F5 7.350 -6.410 0.260
H6 -3.013 -6.696 0.170
C7 3.172 -5.747 -1.091
C8 -3.708 -1.710 -0.068
H9 -5.320 -2.809 0.559
S10 -0.646 6.515 0.351
H11 -4.986 6.553 1.281
C12 3.169 -3.116 -1.274
H13 0.963 -9.075 -0.422
C14 -4.001 0.721 -0.465
H15 0.023 7.602 4.620
C16 -1.309 -3.067 -0.428
O17 1.295 4.625 0.449
F18 6.625 -6.671 -3.726
C19 -0.134 8.649 2.862
H20 0.958 0.262 -1.043
O21 -1.034 7.939 -1.921
C22 5.618 -7.126 -1.447
C23 0.946 -1.781 -0.942
H24 4.909 -2.120 -1.663
C25 -3.584 5.047 1.165
H26 -4.742 3.871 -2.688
F27 5.353 -9.628 -1.234
C28 -4.214 3.152 -0.845
H29 1.642 9.591 2.434

Bonds of each atom but hydrogen, with their lengths:
C1: C4 2.627, H6 2.044, C16 2.634
C4: C1 2.627, C7 2.621, H13 2.040
F5: C22 2.535
C7: C4 2.621, C12 2.637, C22 2.830
C8: H9 2.049, C14 2.481, C16 2.780
S10: O17 2.711, C19 3.335, O21 2.709, C25 3.384
C12: C7 2.637, C23 2.614, H24 2.042
C14: C8 2.481, C28 2.470
C16: C1 2.634, C8 2.780, C23 2.646
O17: S10 2.711
F18: C22 2.533
C19: H2 2.052, S10 3.335, H15 2.052, H29 2.055
O21: S10 2.709
C22: F5 2.535, C7 2.830, F18 2.533, F27 2.525
C23: C12 2.614, C16 2.646, H20 2.046
C25: H3 2.056, S10 3.384, H11 2.061, C28 2.833
F27: C22 2.525
C28: C14 2.470, C25 2.833, H26 2.048

Double bonds: C8=C14, S10=O17, S10=O21, C14=C28
Aromatic bonds: C1:C4, C1:C16, C4:C7, C7:C12, C12:C23, C16:C23

SMILES: CS(=O)(=O)CC=C=Cc1ccc(C(F)(F)F)cc1

Atoms in the order of the SMILES: C19, S10, O21, O17, C25, C28, C14, C8, C16, C23, C12, C7, C22, F27, F5, F18, C4, C1